Calculated geometry (gas phase, Å, at the energy minimum):

34
C12H19NO2
H -2.704 -2.322 -1.630
C 0.142 -1.790 0.057
H -0.474 -4.051 -1.883
H -0.193 1.242 2.842
N 0.474 2.607 -0.239
H -1.759 -4.312 -0.727
H -1.173 -1.869 -2.372
C 0.506 -0.880 1.215
O 0.473 4.626 -1.201
H 1.571 -0.781 1.403
H -1.676 0.457 2.293
H -0.645 0.437 -1.338
H -0.459 -3.576 1.086
C -1.633 -2.240 -1.454
C -0.861 1.115 1.990
H -0.525 2.675 -0.355
H 3.074 2.949 -1.177
H 2.955 3.672 0.402
C -1.261 -1.331 -0.296
C -0.996 -3.601 -1.040
H 2.960 4.730 -1.042
O 2.161 1.271 0.520
H 0.023 -1.235 2.129
C -0.116 0.489 0.807
C -0.011 -3.299 0.129
C 2.634 3.780 -0.631
H -1.902 -1.572 0.563
C 1.141 3.735 -0.725
H -2.031 0.736 -0.285
H -1.287 2.088 1.742
C 0.976 1.460 0.360
C -1.099 0.176 -0.378
H 0.786 -1.542 -0.798
H 0.926 -3.844 0.032

Structure: CC(=O)NC(=O)C1(C)C[C@H]2CCC[C@@H]2C1

34
C12H19NO2
C 1.164 -1.006 -0.117
H 2.856 -2.353 0.004
C 0.758 -0.777 1.375
C -0.260 3.281 -1.909
C 1.780 -2.410 -0.168
H 2.137 -1.998 2.519
N -0.587 2.003 -1.443
O -0.235 2.148 0.806
H 1.640 -4.055 1.285
C -0.750 -0.490 1.343
C -2.517 -0.040 -0.437
H -0.638 -1.854 -0.970
H 1.088 3.963 -0.400
C -0.143 -0.880 -0.909
H 1.277 0.081 1.797
H -1.310 -1.422 1.468
C 0.199 4.308 -0.921
C 1.130 -2.077 2.103
H -2.701 0.255 -1.470
C -1.039 0.038 -0.062
H 1.623 -2.899 -1.130
H -1.063 0.204 2.120
H 0.451 -2.299 2.927
H -2.867 -1.065 -0.317
H -3.118 0.602 0.207
H 1.872 -0.247 -0.454
H 0.094 -3.408 0.750
H -0.561 4.470 -0.160
H -0.882 1.392 -2.188
C -0.571 1.493 -0.155
C 1.122 -3.139 1.004
H 0.016 -0.538 -1.933
H 0.400 5.222 -1.469
O -0.364 3.495 -3.096

Structure: CC(=O)NC(=O)[C@@]1(C)C[C@@H]2CCC[C@@H]2C1

37
C10H18N2O5S2
S -0.576 0.930 -0.433
O 2.731 2.206 -2.592
H -4.432 -4.273 -0.839
H 1.798 0.676 -0.333
H 1.528 -0.439 3.111
C -3.836 -3.398 -0.600
C 1.005 1.514 2.377
H -0.473 -3.084 -0.687
O 0.822 -1.384 -0.512
H 0.444 3.427 -2.962
H 0.550 3.395 0.124
H -0.586 2.075 -3.038
H -0.861 -0.519 2.186
C 1.437 2.758 0.117
C 1.239 -0.001 2.155
N 0.351 2.438 -3.136
C 1.132 1.479 -0.651
H 1.964 3.414 2.071
H 1.213 1.728 3.425
H -4.096 -2.563 -1.246
C 0.046 -0.823 1.661
H 2.233 3.300 -0.394
H -4.022 -3.069 0.420
C 1.888 2.459 1.549
H 2.094 -0.174 1.499
H 0.224 -1.876 1.895
O 1.296 0.189 -2.874
H 2.901 2.049 1.514
N -1.424 -2.787 -0.521
H 0.855 -1.071 -1.432
O -2.019 -4.857 -1.137
C -1.583 -1.503 -0.076
C -2.397 -3.767 -0.780
C -0.247 -0.778 0.161
O -2.638 -0.958 0.168
S 1.489 1.532 -2.409
H -0.047 1.759 2.222

Structure: CC(=O)NC(=O)[C@]1(O)CCCCC[C@H](S(N)(=O)=O)S1

37
C10H18N2O5S2
H 0.309 -3.485 0.248
H -1.006 4.568 -3.063
C -0.739 0.594 0.806
C -0.694 3.741 -2.435
N -0.096 -0.631 -3.126
H -0.516 2.853 -3.038
H 0.240 3.966 -1.928
H 2.055 -3.266 1.974
H 1.339 -0.150 3.487
S 0.404 -1.972 -2.347
C 0.466 -0.402 2.880
C 0.510 -1.534 -0.604
H 1.906 -3.118 -0.386
O -1.904 0.927 1.522
O 1.742 -2.228 -2.770
C -1.786 3.487 -1.443
H 2.371 -1.616 1.521
H -2.091 0.219 2.145
H 1.177 -0.672 -0.590
H 0.533 0.151 -2.991
C -0.544 1.629 -0.306
O -0.629 -2.945 -2.485
H -2.385 2.352 0.142
C 0.508 -1.910 2.600
H -1.051 -0.399 -2.886
C 1.576 -2.364 1.593
H -0.396 -0.179 3.516
H 0.598 1.578 2.085
O 0.482 1.635 -0.960
N -1.608 2.464 -0.494
C 0.496 0.561 1.696
H 1.375 0.392 1.078
S -1.133 -0.987 -0.059
O -2.818 4.112 -1.406
C 1.073 -2.709 0.189
H -0.468 -2.268 2.276
H 0.704 -2.393 3.559

Structure: CC(=O)NC(=O)[C@]1(O)CCCCC[C@@H](S(N)(=O)=O)S1